Calculated positions (Å) and forces (kJ/mol/Å, ±0.9), a distorted molecule. Atoms in the order of the SMILES, hydrogens last

N#CCCC(=O)c1ccc(C#N)cc1

Energy above the relaxed shape: 40.1 kJ/mol

| atom | x (Å) | y (Å) | z (Å) | Fx (kJ/mol/Å) | Fy (kJ/mol/Å) | Fz (kJ/mol/Å) |
| --- | --- | --- | --- | --- | --- | --- |
| N1 | 0.949 | -2.870 | 4.558 | 108.8 | 154.6 | -291.1 |
| C2 | 1.355 | -2.361 | 3.560 | -107.9 | -194.4 | 367.5 |
| C3 | 1.872 | -1.790 | 2.347 | -210.6 | 129.1 | -66.2 |
| C4 | 0.674 | -1.057 | 1.622 | 67.3 | -74.0 | 6.9 |
| C5 | 1.121 | -0.450 | 0.335 | 323.6 | -6.9 | -162.7 |
| O6 | 2.329 | -0.548 | -0.043 | -303.1 | 24.0 | 105.1 |
| C7 | 0.143 | 0.252 | -0.540 | -12.4 | 49.5 | -32.7 |
| C8 | -1.197 | 0.387 | -0.184 | 24.4 | -127.2 | 156.6 |
| C9 | -2.103 | 1.007 | -0.984 | 32.6 | 110.6 | -175.4 |
| C10 | -1.652 | 1.597 | -2.185 | 32.3 | 21.7 | 22.6 |
| C11 | -2.584 | 2.317 | -3.017 | 213.4 | -173.5 | 184.3 |
| N12 | -3.297 | 2.829 | -3.732 | -196.1 | 148.3 | -183.3 |
| C13 | -0.282 | 1.554 | -2.548 | -129.2 | -21.5 | 11.1 |
| C14 | 0.575 | 0.853 | -1.738 | 94.3 | -41.5 | 70.3 |
| H15 | 2.244 | -2.556 | 1.713 | 51.3 | -50.5 | -51.2 |
| H16 | 2.600 | -1.039 | 2.543 | 78.7 | 22.8 | 19.0 |
| H17 | 0.236 | -0.279 | 2.239 | -2.1 | 3.6 | 29.2 |
| H18 | -0.118 | -1.770 | 1.388 | -3.9 | -2.5 | 14.4 |
| H19 | -1.550 | -0.062 | 0.755 | 16.6 | 26.4 | -46.5 |
| H20 | -3.129 | 1.117 | -0.745 | -67.5 | -9.8 | 35.4 |
| H21 | 0.045 | 2.011 | -3.466 | 5.7 | 8.9 | -3.2 |
| H22 | 1.633 | 0.770 | -1.964 | -16.3 | 1.9 | -10.3 |